Reaction energies, computed (gas phase, 298.15 K, ±0.7 kcal/mol):

| reaction | heat of reaction (kcal/mol) |
| --- | --- |
| CC(=O)c1cc(B(O)O)no1 + CN ⇌ CN=C(C)c1cc(B(O)O)no1 + O | -2.2 |